**Heats of reaction (calculated, gas phase, 298.15 K, ±0.7 kcal/mol)**

reaction: heat of reaction (kcal/mol); Gibbs energy of reaction (kcal/mol); log10 K
- COc1ccnc(Cl)n1 + O[N+](=O)[O-] = COc1cc([N+](=O)[O-])nc(Cl)n1 + O: -25.3; -24.0; 17.6
- COc1ccnc(Cl)n1 + ClCl = ClCOc1ccnc(Cl)n1 + Cl: -28.0; -27.5; 20.1
- COc1ccnc(Cl)n1 + ClCl = COc1cc(Cl)nc(Cl)n1 + Cl: -29.7; -29.2; 21.4
- COc1ccnc(Cl)n1 + O[N+](=O)[O-] = COc1nc(Cl)ncc1[N+](=O)[O-] + O: -21.0; -19.8; 14.5
- COc1ccnc(Cl)n1 + ClCl = COc1nc(Cl)ncc1Cl + Cl: -25.6; -25.1; 18.4
- COc1ccnc(N)n1 + O[N+](=O)[O-] = COc1cc([N+](=O)[O-])nc(N)n1 + O: -28.0; -26.8; 19.6
- COc1ccnc(N)n1 + ClCl = COc1cc(Cl)nc(N)n1 + Cl: -31.0; -30.6; 22.4
- COc1ccnc(N)n1 + O[N+](=O)[O-] = COc1nc(N)ncc1[N+](=O)[O-] + O: -24.3; -23.6; 17.3
- COc1ccnc(N)n1 + ClCl = COc1nc(N)ncc1Cl + Cl: -25.9; -25.4; 18.6
- COc1ccnc(N)n1 + ClCl = Nc1nccc(OCCl)n1 + Cl: -29.1; -28.6; 20.9
- COc1ccnc(OC)n1 + O[N+](=O)[O-] = COc1cc([N+](=O)[O-])nc(OC)n1 + O: -27.5; -26.1; 19.2
- COc1ccnc(OC)n1 + ClCl = COc1cc(Cl)nc(OC)n1 + Cl: -30.6; -30.2; 22.1
- COc1ccnc(OC)n1 + O[N+](=O)[O-] = COc1ncc([N+](=O)[O-])c(OC)n1 + O: -23.0; -21.7; 15.9
- COc1ccnc(OC)n1 + ClCl = COc1ncc(Cl)c(OC)n1 + Cl: -25.8; -25.3; 18.5
- COc1ccnc(OC)n1 + ClCl = COc1ccnc(OCCl)n1 + Cl: -29.1; -28.4; 20.8
- COc1ccnc(OC)n1 + ClCl = COc1nccc(OCCl)n1 + Cl: -28.6; -28.0; 20.5
- COc1ccnc(S(C)=O)n1 + ClCl = COc1cc(Cl)nc(S(C)=O)n1 + Cl: -30.0; -29.5; 21.6
- COc1ccnc(S(C)=O)n1 + O[N+](=O)[O-] = COc1nc(S(C)=O)ncc1[N+](=O)[O-] + O: -21.1; -19.9; 14.6
- COc1ccnc(S(C)=O)n1 + O[N+](=O)[O-] = COc1cc([N+](=O)[O-])nc(S(C)=O)n1 + O: -25.8; -24.5; 17.9
- COc1ccnc(S(C)=O)n1 + ClCl = CS(=O)c1nccc(OCCl)n1 + Cl: -28.1; -27.4; 20.1
- COc1ccnc(S(C)=O)n1 + ClCl = COc1nc(S(C)=O)ncc1Cl + Cl: -25.9; -25.4; 18.6
- COc1ccnc(S(C)=O)n1 + ClCl = COc1ccnc(S(=O)CCl)n1 + Cl: -24.8; -24.0; 17.6
- COc1ccncn1 + O[N+](=O)[O-] = COc1cc([N+](=O)[O-])ncn1 + O: -26.7; -25.4; 18.6
- COc1ccncn1 + O[N+](=O)[O-] = COc1ncncc1[N+](=O)[O-] + O: -22.0; -20.8; 15.2
- COc1ccncn1 + ClCl = ClCOc1ccncn1 + Cl: -28.6; -28.1; 20.6
- COc1ccncn1 + ClCl = COc1ccnc(Cl)n1 + Cl: -30.1; -29.6; 21.7
- COc1ccncn1 + ClCl = COc1cc(Cl)ncn1 + Cl: -30.4; -29.9; 21.9
- COc1nccc(-c2ccccc2)n1 + ClCl = COc1nc(Cl)cc(-c2ccccc2)n1 + Cl: -30.9; -30.4; 22.2
- COc1nccc(-c2ccccc2)n1 + ClCl = COc1nccc(-c2cccc(Cl)c2)n1 + Cl: -29.2; -28.6; 20.9
- COc1nccc(-c2ccccc2)n1 + ClCl = ClCOc1nccc(-c2ccccc2)n1 + Cl: -29.6; -28.8; 21.1
- COc1nccc(-c2ccccc2)n1 + O[N+](=O)[O-] = COc1nccc(-c2cccc([N+](=O)[O-])c2)n1 + O: -30.4; -28.8; 21.1
- COc1nccc(-c2ccccc2)n1 + O[N+](=O)[O-] = COc1ncc([N+](=O)[O-])c(-c2ccccc2)n1 + O: -22.5; -21.2; 15.5
- COc1nccc(Br)n1 + ClCl = ClCOc1nccc(Br)n1 + Cl: -28.5; -27.9; 20.4
- COc1nccc(Br)n1 + Cl = COc1nccc(Cl)n1 + Br: 0.4; 0.4; -0.3
- COc1nccc(Br)n1 + ClCl = COc1ncc(Cl)c(Br)n1 + Cl: -25.4; -24.9; 18.2
- COc1nccc(Br)n1 + O[N+](=O)[O-] = COc1nc(Br)cc([N+](=O)[O-])n1 + O: -25.8; -24.5; 17.9
- COc1nccc(Br)n1 + ClCl = COc1nc(Cl)cc(Br)n1 + Cl: -30.1; -29.6; 21.7
- COc1nccc(Br)n1 + O[N+](=O)[O-] = COc1ncc([N+](=O)[O-])c(Br)n1 + O: -20.7; -19.4; 14.2
- COc1nccc(C#N)n1 + ClCl = COc1nc(Cl)cc(C#N)n1 + Cl: -29.9; -29.4; 21.5
- COc1nccc(C#N)n1 + O[N+](=O)[O-] = COc1nc(C#N)cc([N+](=O)[O-])n1 + O: -24.4; -23.2; 17.0
- COc1nccc(C#N)n1 + ClCl = N#Cc1ccnc(OCCl)n1 + Cl: -28.1; -27.5; 20.2
- COc1nccc(C#N)n1 + O = COc1nccc(C(N)=O)n1: -25.5; -14.1; 10.3
- COc1nccc(C#N)n1 + ClCl = COc1ncc(Cl)c(C#N)n1 + Cl: -25.3; -24.8; 18.2
- COc1nccc(C#N)n1 + O[N+](=O)[O-] = COc1ncc([N+](=O)[O-])c(C#N)n1 + O: -20.9; -19.5; 14.3